Binding of pairs of molecules (computed, isolated molecules, best geometry found, against the relaxed molecules far apart, ±0.4 kJ/mol)

pair: binding energy (kJ/mol) | closest contact
CC(O)(O)CO with S: 20 | O···H 2.18 Å
N/C=C/C=C/Cl with CNC: 29 | H···N 2.06 Å
BrN1CC1 with Oc1ccccc1: 37 | N···H 1.88 Å